Interaction energies (calculated, gas phase, molecules kept rigid in the shapes that they have in contact, zero with the same shapes far apart, ±0.004 eV)

CC/C=C/P and phenol, Oc1ccccc1, C···H

| distance (Å) | interaction energy (eV) |
| --- | --- |
| 1.95 | -0.109 |
| 2.15 | -0.210 |
| 2.35 | -0.234 |
| 2.55 | -0.221 |
| 2.75 | -0.194 |
| 3.05 | -0.149 |
| 3.35 | -0.109 |
| 3.85 | -0.064 |
| 4.35 | -0.038 |
| 5.35 | -0.013 |
| 6.35 | -0.006 |
| 8.35 | -0.001 |

C[C@@H](C#N)C=O and N-methylacetamide, CNC(C)=O, C···C

| distance (Å) | interaction energy (eV) |
| --- | --- |
| 2.80 | -0.226 |
| 3.00 | -0.372 |
| 3.20 | -0.407 |
| 3.40 | -0.388 |
| 3.60 | -0.348 |
| 3.90 | -0.282 |
| 4.20 | -0.222 |
| 4.70 | -0.150 |
| 5.20 | -0.103 |
| 6.20 | -0.053 |
| 7.20 | -0.031 |
| 9.20 | -0.013 |

CCCC(=N)O and ethanol, CCO, H···O

| distance (Å) | interaction energy (eV) |
| --- | --- |
| 1.37 | -0.205 |
| 1.57 | -0.516 |
| 1.77 | -0.583 |
| 1.97 | -0.547 |
| 2.17 | -0.474 |
| 2.47 | -0.357 |
| 2.77 | -0.258 |
| 3.27 | -0.145 |
| 3.77 | -0.081 |
| 4.77 | -0.027 |
| 5.77 | -0.010 |
| 7.77 | -0.002 |

dimethyl sulfide, CSC and urea, NC(N)=O, S···H

| distance (Å) | interaction energy (eV) |
| --- | --- |
| 2.05 | -0.169 |
| 2.25 | -0.308 |
| 2.45 | -0.340 |
| 2.65 | -0.322 |
| 2.85 | -0.284 |
| 3.15 | -0.220 |
| 3.45 | -0.165 |
| 3.95 | -0.101 |
| 4.45 | -0.063 |
| 5.45 | -0.029 |
| 6.45 | -0.015 |
| 8.45 | -0.006 |